**Calculated deprotonation enthalpies of C[Si](C)(C)c1cc(CC(=O)O)n[nH]1 (gas phase, 298.15 K, ±0.6 kcal/mol)**

ion formed                          atom  deprotonation enthalpy (kcal/mol)
C[Si](C)(C)c1cc(CC(=O)O)n[n-]1      N     333.1
C[Si](C)(C)c1cc(CC(=O)[O-])n[nH]1   O     343.5
C[Si](C)(C)c1cc([CH-]C(=O)O)n[nH]1  C     355.9